## Heats of reaction (calculated, isolated molecules, 298.15 K, ±0.7 kcal/mol)

reaction: heat of reaction (kcal/mol); ΔG (kcal/mol)
- O=[N+]([O-])C1CCCC1F + chlorine (ClCl) -> O=[N+]([O-])C1CCCC1(F)Cl + hydrogen chloride (Cl): -29.0; -28.2
- O=[N+]([O-])C1CCCC1F + chlorine (ClCl) -> O=[N+]([O-])C1CC(Cl)CC1F + hydrogen chloride (Cl): -28.8; -28.2
- O=C(O)CC(Cl)CC(F)(F)F + chlorine (ClCl) -> O=C(O)CC(Cl)C(Cl)C(F)(F)F + hydrogen chloride (Cl): -23.5; -22.6
- O=C(O)CC(Cl)CC(F)(F)F + methane (C) -> CCC(Cl)CC(=O)O + fluoroform (FC(F)F): 6.0; 4.0
- CC(=O)CCC(COC(C)=O)Cc1ccccc1 + chlorine (ClCl) -> CC(=O)CCC(COC(C)=O)Cc1cccc(Cl)c1 + hydrogen chloride (Cl): -29.7; -28.9
- CC(=O)CCC(COC(C)=O)Cc1ccccc1 + nitric acid (O[N+](=O)[O-]) -> CC(=O)CCC(COC(C)=O)Cc1cccc([N+](=O)[O-])c1 + water (O): -29.8; -28.1